Enthalpies of homolysis of O=C1CCCC1c1ccc(C(F)(F)F)cc1, computed (isolated molecules, 298.15 K, machine-learned potential, ±3 kJ/mol):

bond: radicals formed; enthalpy of homolysis (kJ/mol)
- C-H: O=C1CCC[C]1c1ccc(C(F)(F)F)cc1 + [H] (hydrogen atom); 335
- C-H: O=C1[CH]CCC1c1ccc(C(F)(F)F)cc1 + [H] (hydrogen atom); 384
- C-C: O=C1[CH]CCC1 + FC(F)(F)c1cc[c]cc1; 394
- C-H: O=C1CC[CH]C1c1ccc(C(F)(F)F)cc1 + [H] (hydrogen atom); 412
- C-H: O=C1C[CH]CC1c1ccc(C(F)(F)F)cc1 + [H] (hydrogen atom); 412
- C-C: O=C1CCCC1c1cc[c]cc1 + F[C](F)F; 465
- C-H: O=C1CCCC1c1[c]cc(C(F)(F)F)cc1 + [H] (hydrogen atom); 470
- C-H: O=C1CCCC1c1c[c]c(C(F)(F)F)cc1 + [H] (hydrogen atom); 477
- C-F: O=C1CCCC1c1ccc([C](F)F)cc1 + [F] (fluorine atom); 499